Distorted molecules: computed positions (Å), relaxed positions (Å), forces (kJ/mol/Å, ±0.9) and work on the way back, half of force times distance (kJ/mol); atoms in the order of the SMILES, hydrogens last

CN(C)CCCBr

atom x y z x0 y0 z0 Fx Fy Fz work
C1 -0.345 0.127 2.122 -0.345 0.127 2.122 155.1 -74.9 -53.2 0.0
N2 0.370 -0.099 0.800 0.238 0.015 0.797 -943.0 693.6 13.2 101.8
C3 1.334 -0.936 0.822 1.334 -0.936 0.822 485.9 -473.2 24.8 0.0
C4 -0.781 -0.371 -0.168 -0.781 -0.371 -0.168 167.1 -60.3 12.0 0.0
C5 -0.342 -0.151 -1.608 -0.342 -0.151 -1.608 -10.3 -5.9 -0.4 0.0
C6 0.071 1.274 -1.899 0.071 1.274 -1.899 0.3 1.9 1.4 0.0
Br7 -1.437 2.505 -1.744 -1.437 2.505 -1.744 -0.2 -0.3 0.0 0.0
H8 -1.144 0.865 2.108 -1.144 0.865 2.108 22.1 0.4 -51.4 0.0
H9 -0.759 -0.829 2.479 -0.759 -0.829 2.479 -0.5 4.9 2.8 0.0
H10 0.416 0.455 2.829 0.416 0.455 2.829 -6.4 -1.5 16.5 0.0
H11 0.993 -1.952 1.080 0.993 -1.952 1.080 33.8 -60.7 7.7 0.0
H12 1.830 -0.978 -0.146 1.830 -0.978 -0.146 28.6 -21.6 -6.1 0.0
H13 2.069 -0.623 1.562 2.069 -0.623 1.562 31.3 -21.5 4.5 0.0
H14 -1.664 0.240 0.022 -1.664 0.240 0.022 40.0 16.8 35.9 0.0
H15 -1.076 -1.424 -0.033 -1.076 -1.424 -0.033 -6.2 2.2 -6.3 0.0
H16 0.511 -0.792 -1.846 0.511 -0.792 -1.846 -0.1 -1.0 0.5 0.0
H17 -1.153 -0.448 -2.274 -1.153 -0.448 -2.274 1.9 1.4 -2.5 0.0
H18 0.433 1.395 -2.914 0.433 1.395 -2.914 0.1 0.6 1.0 0.0
H19 0.805 1.631 -1.184 0.805 1.631 -1.184 0.3 -1.0 -0.2 0.0

Sum of the work: 101.8 kJ/mol. Energy above the relaxed shape: 90.7 kJ/mol

O=C(O)C/C=C/[C@@H]1C[C@@H]1Cc1ccccc1

atom x y z x0 y0 z0 Fx Fy Fz work
O1 -1.533 -2.448 1.999 -1.533 -2.448 1.999 -0.7 -0.4 1.0 0.0
C2 -1.244 -1.296 2.196 -1.244 -1.296 2.196 0.3 0.0 -2.1 0.0
O3 -1.911 -0.264 1.650 -1.911 -0.264 1.650 1.6 1.3 2.6 0.0
C4 -0.052 -0.821 2.990 -0.052 -0.821 2.990 0.8 0.6 -0.6 0.0
C5 1.110 -0.791 2.033 1.110 -0.791 2.033 -2.3 -3.6 2.9 0.0
C6 1.439 0.289 1.324 1.439 0.289 1.324 0.2 5.0 -1.6 0.0
C7 2.427 0.283 0.234 2.427 0.283 0.234 5.3 -5.8 -7.2 0.0
C8 3.072 1.560 -0.243 3.072 1.560 -0.243 175.0 -517.5 -282.4 0.0
C9 2.050 0.888 -1.108 2.050 0.888 -1.108 2.6 -8.0 0.6 0.0
C10 0.700 1.525 -1.309 0.700 1.525 -1.309 -0.5 2.4 -1.3 0.0
C11 -0.470 0.571 -1.420 -0.470 0.571 -1.420 2.1 1.5 -0.3 0.0
C12 -1.755 1.095 -1.572 -1.755 1.095 -1.572 -1.6 1.6 0.4 0.0
C13 -2.865 0.264 -1.644 -2.865 0.264 -1.644 0.0 -2.3 -0.7 0.0
C14 -2.707 -1.119 -1.567 -2.707 -1.119 -1.567 4.2 1.7 0.8 0.0
C15 -1.431 -1.651 -1.421 -1.431 -1.651 -1.421 -2.7 -2.7 -0.2 0.0
C16 -0.323 -0.812 -1.350 -0.323 -0.812 -1.350 2.1 -1.0 0.4 0.0
H17 -2.526 -0.630 0.999 -2.526 -0.630 0.999 -1.3 -0.9 -2.2 0.0
H18 -0.250 0.173 3.384 -0.250 0.173 3.384 -0.1 0.2 0.4 0.0
H19 0.118 -1.518 3.806 0.118 -1.518 3.806 0.5 -0.1 0.2 0.0
H20 1.607 -1.736 1.843 1.607 -1.736 1.843 0.0 0.7 -0.7 0.0
H21 0.902 1.215 1.507 0.902 1.215 1.507 0.2 -1.2 0.8 0.0
H22 3.038 -0.610 0.182 3.038 -0.610 0.182 -2.2 1.1 -0.2 0.0
H23 4.109 1.523 -0.537 4.109 1.523 -0.537 0.0 -8.2 -3.8 0.0
H24 2.808 2.363 0.195 2.772 2.472 0.255 -179.4 536.1 292.9 41.2
H25 2.434 0.352 -1.966 2.434 0.352 -1.966 -0.4 -2.1 -0.5 0.0
H26 0.497 2.215 -0.487 0.497 2.215 -0.487 -0.5 0.4 0.2 0.0
H27 0.735 2.145 -2.209 0.735 2.145 -2.209 -0.5 -0.6 1.1 0.0
H28 -1.887 2.169 -1.623 -1.887 2.169 -1.623 0.5 -0.3 -0.1 0.0
H29 -3.852 0.691 -1.762 -3.852 0.691 -1.762 0.1 0.5 0.1 0.0
H30 -3.566 -1.771 -1.624 -3.566 -1.771 -1.624 -2.3 -1.3 0.0 0.0
H31 -1.298 -2.722 -1.344 -1.298 -2.722 -1.344 -0.2 2.1 -0.1 0.0
H32 0.661 -1.240 -1.218 0.661 -1.240 -1.218 -0.7 0.8 -0.1 0.0

Sum of the work: 41.2 kJ/mol. Energy above the relaxed shape: 36.2 kJ/mol

CC(=O)[C@@H](CO)CS

atom x y z x0 y0 z0 Fx Fy Fz work
C1 -0.271 2.036 -0.366 -0.243 2.213 -0.243 127.9 587.9 450.3 81.5
C2 -0.158 0.990 0.626 -0.158 0.990 0.626 -22.6 -235.6 -19.5 0.0
O3 0.251 1.041 1.766 0.251 1.041 1.766 -3.8 58.9 -30.9 0.0
C4 -0.621 -0.326 0.015 -0.621 -0.326 0.015 -2.3 -55.1 45.7 0.0
C5 0.010 -0.544 -1.363 0.010 -0.544 -1.363 0.5 -1.0 -3.5 0.0
O6 1.395 -0.262 -1.394 1.395 -0.262 -1.394 1.4 -1.8 0.9 0.0
C7 -0.441 -1.497 0.973 -0.441 -1.497 0.973 -8.0 -10.8 -7.0 0.0
S8 1.274 -2.026 1.267 1.274 -2.026 1.267 0.5 -0.9 -0.3 0.0
H9 0.548 2.159 -0.992 0.548 2.159 -0.992 119.6 -41.9 -140.4 0.0
H10 -1.197 2.256 -0.768 -1.197 2.256 -0.768 -174.1 -35.5 -110.5 0.0
H11 -0.107 3.102 0.365 -0.107 3.102 0.365 -41.3 -257.9 -188.3 0.0
H12 -1.701 -0.212 -0.146 -1.701 -0.212 -0.146 -1.0 0.0 -0.5 0.0
H13 -0.447 0.123 -2.092 -0.447 0.123 -2.092 1.3 -3.6 0.6 0.0
H14 -0.191 -1.570 -1.686 -0.191 -1.570 -1.686 0.1 -1.4 0.8 0.0
H15 1.816 -0.862 -0.767 1.816 -0.862 -0.767 -0.1 -0.4 -0.6 0.0
H16 -0.894 -1.275 1.935 -0.894 -1.275 1.935 0.1 0.2 -0.5 0.0
H17 -0.932 -2.378 0.561 -0.932 -2.378 0.561 0.7 -2.1 3.0 0.0
H18 1.638 -0.931 1.942 1.638 -0.931 1.942 1.2 1.0 0.9 0.0

Sum of the work: 81.5 kJ/mol. Energy above the relaxed shape: 97.1 kJ/mol